Enthalpies of isomers of C11H23NO2Si (calculated, gas phase, 298.15 K, machine-learned potential, ±1 kJ/mol)

isomer: enthalpy above the lowest of these (kJ/mol)
COCC(=O)N[C@H]1CC[C@@H]([Si](C)(C)C)C1: 0
COCC(=O)N[C@H]1CC[C@H]([Si](C)(C)C)C1: 3